Geometry (computed, isolated molecules, Å, at the energy minimum)

CP(C)c1cn(B(O)O)cn1, C5H10BN2O2P:

21
CP(C)c1cn(B(O)O)cn1 C5H10BN2O2P
N -0.0059 -0.5152 1.6681
O 0.7002 -0.7780 3.9337
C -0.8018 -0.6549 0.5426
H -1.5350 -2.1044 4.0438
C -0.6497 1.9974 -2.3562
P -0.7649 0.1720 -2.1775
H 0.3094 2.3676 -1.9955
H 0.9624 -1.3560 -2.9420
N 1.0025 0.5850 0.0053
H 1.8533 0.5130 1.9455
H 1.6386 0.2584 -2.6384
O -1.3941 -1.7533 3.1656
H -1.4534 2.4702 -1.7938
H -0.7703 2.2576 -3.4079
B -0.2464 -1.0444 2.9928
C 0.7881 -0.2863 -3.0464
H 0.5217 -1.1213 4.8080
C -0.1830 0.0173 -0.4698
H -1.7194 -1.2135 0.5689
C 1.0662 0.2477 1.2603
H 0.6813 -0.0592 -4.1071

Rotational constants (GHz): 2.526, 0.452, 0.425

CP(C)c1cn[nH]c1, C5H9N2P:

17
CP(C)c1cn[nH]c1 C5H9N2P
C -1.5525 0.7625 1.2443
C -0.5633 0.3328 0.3816
C 0.3013 -1.9566 -0.9639
H 2.3812 0.3264 1.1962
C -0.6301 1.2652 -0.6855
H 2.8995 -1.1469 0.3740
H -1.8776 0.3705 2.1922
H 0.9876 -2.8021 -1.0067
P 0.4953 -1.1058 0.6546
H -0.7151 -2.3369 -1.0516
H -0.0312 1.3037 -1.5802
N -2.1179 1.8525 0.6866
H 0.5051 -1.2925 -1.8044
C 2.1507 -0.3548 0.3789
N -1.5702 2.1819 -0.4984
H -2.8686 2.4107 1.0466
H 2.2059 0.1894 -0.5643

Rotational constants (GHz): 3.649, 1.076, 1.058

CP(C)c1cn[nH]n1, C4H8N3P:

16
CP(C)c1cn[nH]n1 C4H8N3P
C -0.0605 -0.7604 0.4125
H 2.2540 1.2069 0.6251
C -0.1907 -1.8900 1.2373
P -0.1502 0.9934 0.8846
N 0.1358 -2.5106 -0.7136
H -2.3511 1.1655 -0.1264
H -1.0854 1.2648 -1.3689
N -0.0625 -2.9935 0.5016
H 0.2730 -3.1169 -1.5022
H -0.3671 -1.9449 2.2961
H -1.4283 2.6575 -0.3156
H 1.4488 1.2815 -0.9567
H 1.4126 2.6806 0.1427
N 0.1496 -1.1971 -0.8393
C -1.3687 1.5705 -0.3626
C 1.3908 1.5926 0.0853

Rotational constants (GHz): 3.706, 1.113, 1.100

CP(C)c1cnc(C(=O)Nc2nnon2)c(C(F)(F)/C=N/O)n1, C10H10F2N7O3P:

33
CP(C)c1cnc(C(=O)Nc2nnon2)c(C(F)(F)/C=N/O)n1 C10H10F2N7O3P
C -2.0366 -0.6542 -0.0572
C 0.1759 -0.8336 -0.6250
F 0.5081 -1.7392 -2.7664
N 2.0553 0.0605 2.4491
H -5.3492 1.0429 -0.5496
C 1.1760 -1.2160 -1.7104
N 1.5205 1.0819 -2.1641
O 2.9238 -0.2673 0.3682
P -3.8073 -0.8145 -0.5012
F 1.9707 -2.2145 -1.2495
N 4.3224 0.8586 4.8490
N 4.4317 0.3507 2.6679
H 1.9055 2.8430 -2.6112
H -3.0519 -0.0174 -2.6938
N 3.1437 0.6502 4.4667
C 2.0226 -0.0826 -2.2091
C -3.6644 -0.8370 -2.3213
H -4.2791 1.1682 0.8405
N -0.3853 -0.1999 1.5958
N -1.1048 -0.9246 -0.9731
C -4.3163 0.9320 -0.2218
H -4.6689 -0.7692 -2.7380
H 1.1869 0.1192 2.9616
H 3.0007 -0.3063 -2.6197
H -3.6885 1.6330 -0.7713
H -3.2181 -1.7765 -2.6385
H -2.3943 -0.1543 2.0233
O 2.3845 2.0181 -2.7192
C -1.6562 -0.3235 1.2497
C 0.5469 -0.4344 0.6636
O 5.1643 0.6878 3.7781
C 1.9691 -0.2185 1.1045
C 3.2122 0.3376 3.1227

Rotational constants (GHz): 0.360, 0.138, 0.113

CP(C)c1cnc(C(=O)Nc2nnon2)c(C(F)(F)/C=N\O)n1, C10H10F2N7O3P:

33
CP(C)c1cnc(C(=O)Nc2nnon2)c(C(F)(F)/C=N\O)n1 C10H10F2N7O3P
H 1.7682 1.8385 -2.0726
C 0.3970 0.3457 -2.2383
C 1.7284 1.2662 -4.0492
N 0.3007 -3.1289 -1.0486
O 0.7909 -2.6833 0.1863
C -0.6354 -0.3236 0.0099
H -1.1941 -2.7737 -2.3348
O 2.4710 2.0007 -5.8617
H 1.3717 2.4365 1.5839
H -0.6469 -1.2501 3.6627
C -0.0849 0.8708 1.8879
C -1.4757 -1.4711 -0.5544
H -2.4563 1.2291 4.7646
N -0.7803 -0.1133 1.3109
N 0.9314 1.4592 -0.1795
H -2.4681 2.1663 3.2704
H 0.9971 -0.8276 4.2011
C -2.1261 1.2385 3.7263
H 1.5568 -3.2468 0.3169
N 2.1176 0.6695 -6.0395
C -0.7550 -2.5059 -1.3867
P -0.2925 1.1713 3.6997
C 0.2196 0.4875 -0.7520
N 2.2007 2.3561 -4.5794
H -2.5572 0.3897 3.1968
N 1.6788 0.2236 -4.9519
N 1.3895 1.1645 -2.7230
O -0.2651 -0.4002 -2.9185
C -0.0563 -0.5593 4.2632
F -2.0729 -2.1162 0.4732
H -0.3622 -0.6253 5.3069
C 0.7874 1.6488 1.1282
F -2.4778 -0.9370 -1.2987

Rotational constants (GHz): 0.424, 0.137, 0.116

CP(C)c1cnc(C(=O)Oc2ccccc2)nn1, C12H12N3O2P:

30
CP(C)c1cnc(C(=O)Oc2ccccc2)nn1 C12H12N3O2P
C -0.3124 0.5208 1.2910
H -0.3282 -1.6922 -4.4962
C -0.2696 0.6031 -0.2125
C 1.1883 -0.7728 5.8441
H -2.4704 -0.1916 -4.5261
C -0.2614 0.6629 -2.8183
O 0.7705 -0.1212 1.7650
P -0.1945 0.7511 -4.6452
C 0.2878 -0.9686 -5.0275
C 0.8943 0.7729 4.0131
H -2.4893 1.5827 -4.6383
H 1.0822 1.3608 6.0609
N 0.3617 -0.3358 -2.1960
H 0.1842 -1.1121 -6.1026
H 0.7857 1.7776 3.6340
N 0.3730 -0.3575 -0.8581
H 1.3275 -1.1271 -4.7529
N -0.9244 1.6425 -0.7549
C 1.1570 -1.8400 4.9541
O -1.2064 0.9717 1.9458
H 1.2610 -2.8528 5.3157
H 1.3135 -0.9532 6.9018
C 0.8601 -0.3070 3.1455
C -2.0004 0.6754 -4.9892
C 1.0582 0.5293 5.3714
H -1.3761 2.5131 -2.5572
C 0.9912 -1.6103 3.5926
H -2.1377 0.6234 -6.0686
H 0.9672 -2.4196 2.8779
C -0.8928 1.6746 -2.0694

Rotational constants (GHz): 1.448, 0.139, 0.131